**Reaction enthalpies from bond strengths (computed, isolated molecules, 298.15 K, bond dissociation enthalpies in kcal/mol, machine-learned potential, ±0.4 kcal/mol)**

CC=COP(=O)(O)O + Cl -> CC=CCl + O=P(O)(O)O; broken C-O in CC=COP(=O)(O)O 104.4, Cl-H in Cl 103.0; formed C-Cl in CC=CCl 95.7, O-H in O=P(O)(O)O 114.7; ΔH 207.4 - 210.4 = -3.0 kcal/mol

C#CCC=CP + [H][H] -> C#CC + C=CP; broken C-C in C#CCC=CP 87.9, H-H in [H][H] 104.1; formed C-H in C#CC 91.5, C-H in C=CP 109.0; ΔH 192.0 - 200.5 = -8.5 kcal/mol